# Acidities (calculated, isolated molecules, 298.15 K, from a machine-learned potential, ±0.02 eV)

## CC(C#N)CCC=O

ion formed: atom | deprotonation enthalpy (eV)
- CC(C#N)C[CH-]C=O: C | 15.280
- C[C-](C#N)CCC=O: C | 16.093

## CC(C#N)CCCN

- C[C-](C#N)CCCN: C | 16.190
- CC(C#N)CCC[NH-]: N | 16.739

## CC(C#N)CCCO

- CC(C#N)CCC[O-]: O | 15.821
- C[C-](C#N)CCCO: C | 15.964

## CC(C#N)CCCc1ccccc1

- C[C-](C#N)CCCc1ccccc1: C | 16.130

## CC(C#N)CCF

- C[C-](C#N)CCF: C | 16.074

## CC(C#N)CCS

- CC(C#N)CC[S-]: S | 14.866
- C[C-](C#N)CCS: C | 16.090